**Calculated electron affinities of radicals (gas phase, 298.15 K, ±0.6 kcal/mol)**

{"radical": "CC(=O)C([NH])C(=O)OCS(C)(=O)=O", "anion": "CC(=O)C([NH-])C(=O)OCS(C)(=O)=O", "electron_affinity_kcal_per_mol": 48.9}
{"radical": "CC(=O)[C](N)C(=O)OCS(C)(=O)=O", "anion": "CC(=O)[C-](N)C(=O)OCS(C)(=O)=O", "electron_affinity_kcal_per_mol": 50.1}
{"radical": "CC(=O)C(N)C(=O)O[CH]S(C)(=O)=O", "anion": "CC(=O)C(N)C(=O)O[CH-]S(C)(=O)=O", "electron_affinity_kcal_per_mol": 58.4}
{"radical": "[CH2]C(=O)C(N)C(=O)OCS(C)(=O)=O", "anion": "[CH2-]C(=O)C(N)C(=O)OCS(C)(=O)=O", "electron_affinity_kcal_per_mol": 62.6}
{"radical": "[CH2]S(=O)(=O)COC(=O)C(N)C(C)=O", "anion": "[CH2-]S(=O)(=O)COC(=O)C(N)C(C)=O", "electron_affinity_kcal_per_mol": 66.4}
{"radical": "CSC(=O)[CH]C(=O)c1ccco1", "anion": "CSC(=O)[CH-]C(=O)c1ccco1", "electron_affinity_kcal_per_mol": 69.4}